Distorted molecules, calculated positions (Å) and forces (eV/Å, ±0.009). Atoms in the order of the SMILES, hydrogens last

## CC#C/C=N/CC(C)=O

Energy above the relaxed shape: 2.050 eV

atom,x (Å),y (Å),z (Å),Fx (eV/Å),Fy (eV/Å),Fz (eV/Å)
C1,0.862,1.058,-4.097,1.054,-3.060,-0.129
C2,0.297,0.574,-2.835,3.235,3.518,-8.767
C3,-0.051,0.123,-1.856,-4.519,-3.764,9.094
C4,-0.786,-0.304,-0.675,1.183,-0.781,3.460
N5,-0.063,-0.647,0.455,-4.345,0.536,-3.064
C6,-1.033,-1.106,1.564,6.627,2.913,-0.329
C7,-0.641,-0.398,2.833,0.542,2.053,1.041
C8,0.820,0.218,2.991,-1.322,-3.867,-4.990
O9,-1.495,-0.196,3.681,0.644,-0.357,-0.322
H10,1.502,1.852,-3.890,1.097,1.421,0.183
H11,0.145,1.352,-4.818,-0.857,0.245,-0.522
H12,1.515,0.215,-4.578,-1.198,1.467,0.874
H13,-1.983,-0.297,-0.629,2.775,-0.023,-0.485
H14,-0.733,-2.053,1.737,0.457,-3.549,0.376
H15,-1.985,-0.978,1.396,-5.022,0.534,-1.104
H16,0.990,0.486,3.924,0.505,1.703,4.094
H17,0.974,0.935,2.192,-0.151,0.470,0.291
H18,1.565,-0.580,2.713,-0.707,0.541,0.298

Bond to hydrogen, length, relaxed length, force on H away from its neighbour:
C1–H10 1.041 1.087 1.795
C1–H11 1.058 1.087 1.004
C1–H12 1.170 1.089 -2.085
C4–H13 1.198 1.094 -2.792
C6–H14 1.008 1.094 3.534
C6–H15 0.975 1.095 5.163
C8–H16 0.986 1.086 4.426
C8–H17 1.085 1.089 0.075
C8–H18 1.127 1.089 -0.924

## COCC[C@H](F)OC

Energy above the relaxed shape: 0.436 eV

atom,x (Å),y (Å),z (Å),Fx (eV/Å),Fy (eV/Å),Fz (eV/Å)
C1,1.286,1.893,1.686,-1.386,1.858,0.248
O2,1.084,1.271,0.469,1.143,-0.847,-0.468
C3,-0.201,1.411,-0.045,-0.088,-2.905,1.025
C4,-0.289,0.602,-1.309,-1.313,0.244,-0.520
C5,-0.048,-0.871,-1.096,-2.418,0.003,-0.637
F6,-0.108,-1.528,-2.331,0.202,0.233,0.163
O7,-1.054,-1.383,-0.290,-0.384,0.850,-0.316
C8,-0.879,-2.718,0.109,3.770,0.830,-0.907
H9,1.111,2.999,1.563,0.136,-0.670,0.214
H10,0.538,1.559,2.434,0.588,-0.082,-0.090
H11,2.306,1.785,2.000,0.325,-0.439,0.197
H12,-0.413,2.397,-0.197,-0.644,2.869,-0.648
H13,-0.928,1.019,0.686,0.064,0.081,-0.138
H14,0.407,0.982,-2.039,0.390,0.012,-0.225
H15,-1.311,0.753,-1.744,0.789,-0.339,0.352
H16,0.884,-1.069,-0.688,1.938,-0.486,0.711
H17,-0.865,-3.390,-0.732,-0.272,-0.301,-0.250
H18,0.128,-2.772,0.608,-0.688,-0.282,-0.356
H19,-1.571,-2.943,0.820,-2.154,-0.626,1.648

Bond to hydrogen, length, relaxed length, force on H away from its neighbour:
C1–H9 1.126 1.094 -0.702
C1–H10 1.109 1.094 -0.432
C1–H11 1.073 1.087 0.411
C3–H12 1.020 1.096 3.004
C3–H13 1.103 1.095 -0.162
C4–H14 1.078 1.089 0.408
C4–H15 1.121 1.090 -0.902
C5–H16 1.036 1.092 2.115
C8–H17 1.077 1.089 0.380
C8–H18 1.125 1.093 -0.760
C8–H19 1.017 1.084 2.755

## COCC=C=CCOC

Energy above the relaxed shape: 7.895 eV

atom,x (Å),y (Å),z (Å),Fx (eV/Å),Fy (eV/Å),Fz (eV/Å)
C1,3.043,0.249,1.246,-2.644,-0.071,-1.659
O2,2.359,1.544,1.137,8.676,0.154,2.472
C3,1.197,1.645,0.721,-9.857,-1.050,0.461
C4,0.939,1.126,-0.753,19.124,31.882,10.325
C5,0.412,0.276,-1.016,-21.861,-33.251,-10.778
C6,-0.374,-0.785,-1.423,4.229,-1.307,0.961
C7,-1.778,-0.828,-1.671,-0.728,-4.247,2.229
O8,-2.557,-1.611,-0.618,0.942,-3.612,-11.366
C9,-2.709,-1.194,0.515,3.056,1.296,10.430
H10,4.058,0.378,1.586,0.046,0.415,-0.083
H11,2.449,-0.343,1.989,0.535,0.166,-0.752
H12,2.979,-0.198,0.178,0.361,0.276,1.962
H13,0.663,2.664,0.961,1.636,-1.293,-1.104
H14,0.446,0.985,1.426,1.134,0.695,-1.560
H15,1.316,1.868,-1.442,0.506,0.073,-0.355
H16,0.061,-1.824,-1.421,0.214,1.331,-0.133
H17,-2.045,0.073,-1.583,-2.755,7.314,1.163
H18,-2.214,-1.050,-2.608,0.248,-1.537,-0.948
H19,-3.314,-1.874,1.184,0.300,0.637,-0.920
H20,-1.591,-1.212,1.096,-2.223,0.282,-0.550
H21,-3.008,-0.198,0.636,-0.938,1.844,0.205

Bond to hydrogen, length, relaxed length, force on H away from its neighbour:
C1–H10 1.078 1.086 0.067
C1–H11 1.120 1.095 -0.870
C1–H12 1.160 1.092 -1.933
C3–H13 1.175 1.089 -2.090
C3–H14 1.223 1.096 -1.970
C4–H15 1.080 1.084 0.453
C6–H16 1.126 1.085 -1.145
C7–H17 0.944 1.095 7.870
C7–H18 1.057 1.088 1.061
C9–H19 1.130 1.085 -1.089
C9–H20 1.260 1.092 -2.230
C9–H21 1.047 1.095 2.046

## O=C1OC[C@H](c2cccs2)[C@@H]1c1ccccc1

Energy above the relaxed shape: 8.740 eV

atom,x (Å),y (Å),z (Å),Fx (eV/Å),Fy (eV/Å),Fz (eV/Å)
O1,1.850,-1.199,-2.370,-4.112,-4.572,6.916
C2,1.205,-1.764,-1.240,2.461,4.951,-5.118
O3,0.510,-2.922,-1.088,3.262,1.979,-6.998
C4,-0.062,-2.964,0.074,-1.721,-4.027,4.987
C5,-0.043,-1.620,0.704,-4.683,-0.438,2.830
C6,-1.322,-0.857,0.449,-0.018,-3.023,-4.923
C7,-1.986,-1.224,-0.876,-4.470,12.068,14.724
C8,-3.138,-0.183,-0.763,0.346,-3.899,-7.623
C9,-3.196,0.604,0.259,-3.108,4.727,1.385
S10,-2.002,0.403,1.372,1.745,-1.021,0.900
C11,1.088,-0.995,0.211,6.756,-0.970,-5.169
C12,1.297,0.466,0.149,-0.255,-1.741,0.943
C13,1.771,1.090,1.232,4.101,0.491,4.764
C14,1.951,2.468,1.416,-2.448,0.475,-2.250
C15,1.291,3.238,0.417,-1.359,2.721,-2.669
C16,0.597,2.673,-0.901,7.816,-6.849,11.651
C17,0.863,1.190,-0.864,-4.283,6.385,-4.170
H18,0.615,-3.626,0.659,-0.419,0.242,0.489
H19,-1.011,-3.598,0.017,0.820,1.572,0.089
H20,0.006,-1.794,1.731,0.216,-0.207,1.971
H21,-1.797,-1.721,-1.602,2.605,-6.338,-8.365
H22,-3.780,-0.002,-1.752,1.092,-0.446,2.508
H23,-3.890,1.541,0.325,1.299,-2.113,0.047
H24,2.119,-1.497,0.445,-1.572,0.759,1.013
H25,2.347,0.535,2.063,-1.408,0.144,-1.330
H26,2.367,2.904,2.329,-0.089,-0.221,-0.587
H27,1.248,4.447,0.492,0.213,-2.985,0.048
H28,0.250,3.320,-1.494,-2.854,4.173,-5.011
H29,0.254,0.864,-1.657,0.062,-1.837,-1.050

Bond to hydrogen, length, relaxed length, force on H away from its neighbour:
C4–H18 1.113 1.091 -0.142
C4–H19 1.143 1.086 -1.558
C5–H20 1.043 1.089 1.986
C7–H21 0.900 1.081 10.796
C8–H22 1.193 1.079 -2.735
C9–H23 1.168 1.077 -2.465
C11–H24 1.170 1.096 -1.508
C13–H25 1.153 1.083 -1.731
C14–H26 1.094 1.081 -0.612
C15–H27 1.212 1.080 -2.982
C16–H28 0.944 1.081 7.059
C17–H29 1.052 1.082 1.325